**Reaction enthalpies from bond strengths (calculated, isolated molecules, 298.15 K, bond dissociation enthalpies in kcal/mol, ±0.6 kcal/mol)**

O=C(CB(O)O)OCc1ccc(Cl)cc1 + chlorine, ClCl → hydrogen chloride, Cl + O=C(CB(O)O)OC(Cl)c1ccc(Cl)cc1
Broken: H-C in O=C(CB(O)O)OCc1ccc(Cl)cc1 86.5, Cl-Cl in chlorine, ClCl 57.8
Formed: H-Cl in hydrogen chloride, Cl 103.0, C-Cl in O=C(CB(O)O)OC(Cl)c1ccc(Cl)cc1 69.8
ΔH = 144.3 - 172.8 = -28.5 kcal/mol